**Computed bond lengths and angles (gas phase, atoms numbered as in the SMILES, hydrogens last)**

**Cc1c(N)nsc1NC(=O)c1nnn[nH]1**

| bond | length (Å) |
| --- | --- |
| C1-C2 | 1.495 |
| C2:C3 | 1.427 |
| C3-N4 | 1.386 |
| C3:N5 | 1.313 |
| N5:S6 | 1.652 |
| S6:C7 | 1.720 |
| C7-N8 | 1.390 |
| N8-C9 | 1.350 |
| C9=O10 | 1.218 |
| C9-C11 | 1.479 |
| C11:N12 | 1.313 |
| N12:N13 | 1.358 |
| N13:N14 | 1.293 |
| N14:N15 | 1.339 |
| C7:C2 | 1.369 |
| N15:C11 | 1.335 |
| C1-H16 | 1.092 |
| C1-H17 | 1.090 |
| C1-H18 | 1.089 |
| N4-H19 | 1.007 |
| N4-H20 | 1.007 |
| N8-H21 | 1.009 |
| N15-H22 | 1.007 |

| angle | value (degrees) |
| --- | --- |
| C1-C2-C3 | 124.1 |
| C1-C2-C7 | 127.6 |
| C3-C2-C7 | 108.3 |
| C2-C3-N4 | 122.2 |
| C2-C3-N5 | 117.2 |
| N4-C3-N5 | 120.5 |
| C3-N5-S6 | 110.1 |
| N5-S6-C7 | 93.7 |
| S6-C7-N8 | 124.1 |
| S6-C7-C2 | 110.6 |
| N8-C7-C2 | 125.3 |
| C7-N8-C9 | 123.5 |
| N8-C9-O10 | 125.3 |
| N8-C9-C11 | 113.3 |

**CC(C)c1cccc(/C=C\CC#N)c1**

| bond | length (Å) |
| --- | --- |
| C1-C2 | 1.528 |
| C2-C3 | 1.528 |
| C2-C4 | 1.511 |
| C4:C5 | 1.393 |
| C5:C6 | 1.393 |
| C6:C7 | 1.387 |
| C7:C8 | 1.399 |
| C8-C9 | 1.472 |
| C9=C10 | 1.338 |
| C10-C11 | 1.507 |
| C11-C12 | 1.466 |
| C12#N13 | 1.156 |
| C8:C14 | 1.395 |
| C14:C4 | 1.396 |
| C1-H15 | 1.090 |
| C1-H16 | 1.090 |
| C1-H17 | 1.091 |
| C2-H18 | 1.093 |
| C3-H19 | 1.091 |
| C3-H20 | 1.090 |
| C3-H21 | 1.089 |
| C5-H22 | 1.082 |
| C6-H23 | 1.081 |
| C7-H24 | 1.082 |
| C9-H25 | 1.084 |
| C10-H26 | 1.082 |
| C11-H27 | 1.090 |
| C11-H28 | 1.090 |
| C14-H29 | 1.083 |

| angle | value (degrees) |
| --- | --- |
| C1-C2-C3 | 110.6 |
| C1-C2-C4 | 111.9 |
| C3-C2-C4 | 110.8 |
| C2-C4-C5 | 121.1 |
| C2-C4-C14 | 120.5 |
| C5-C4-C14 | 118.4 |
| C4-C5-C6 | 120.8 |
| C5-C6-C7 | 120.2 |
| C6-C7-C8 | 120.1 |
| C7-C8-C9 | 119.6 |
| C7-C8-C14 | 118.9 |
| C9-C8-C14 | 121.5 |
| C8-C9-C10 | 126.5 |
| C9-C10-C11 | 125.2 |

**C=C/C=C(/C=O)c1ccccc1**

| bond | length (Å) |
| --- | --- |
| C1=C2 | 1.340 |
| C2-C3 | 1.448 |
| C3=C4 | 1.353 |
| C4-C5 | 1.478 |
| C5=O6 | 1.210 |
| C4-C7 | 1.476 |
| C7:C8 | 1.397 |
| C8:C9 | 1.390 |
| C9:C10 | 1.390 |
| C10:C11 | 1.391 |
| C11:C12 | 1.389 |
| C12:C7 | 1.397 |
| C1-H13 | 1.080 |
| C1-H14 | 1.082 |
| C2-H15 | 1.082 |
| C3-H16 | 1.087 |
| C5-H17 | 1.105 |
| C8-H18 | 1.082 |
| C9-H19 | 1.081 |
| C10-H20 | 1.081 |
| C11-H21 | 1.081 |
| C12-H22 | 1.080 |

| angle | value (degrees) |
| --- | --- |
| C1-C2-C3 | 122.1 |
| C2-C3-C4 | 126.9 |
| C3-C4-C5 | 115.7 |
| C3-C4-C7 | 124.9 |
| C5-C4-C7 | 119.4 |
| C4-C5-O6 | 125.3 |
| C4-C7-C8 | 120.5 |
| C4-C7-C12 | 120.6 |
| C8-C7-C12 | 119.0 |
| C7-C8-C9 | 120.6 |
| C8-C9-C10 | 120.0 |
| C9-C10-C11 | 119.7 |
| C10-C11-C12 | 120.3 |
| C11-C12-C7 | 120.3 |

**C#C[C@@H]1CC(=O)N(S)C1**

| bond | length (Å) |
| --- | --- |
| C1#C2 | 1.205 |
| C2-C3 | 1.456 |
| C3-C4 | 1.533 |
| C4-C5 | 1.518 |
| C5=O6 | 1.204 |
| C5-N7 | 1.387 |
| N7-S8 | 1.683 |
| N7-C9 | 1.458 |
| C9-C3 | 1.537 |
| C1-H10 | 1.062 |
| C3-H11 | 1.091 |
| C4-H12 | 1.086 |
| C4-H13 | 1.091 |
| S8-H14 | 1.345 |
| C9-H15 | 1.087 |
| C9-H16 | 1.093 |

| angle | value (degrees) |
| --- | --- |
| C1-C2-C3 | 179.0 |
| C2-C3-C4 | 114.7 |
| C2-C3-C9 | 113.2 |
| C4-C3-C9 | 102.8 |
| C3-C4-C5 | 104.3 |
| C4-C5-O6 | 127.4 |
| C4-C5-N7 | 106.8 |
| O6-C5-N7 | 125.8 |
| C5-N7-S8 | 122.8 |
| C5-N7-C9 | 112.8 |
| S8-N7-C9 | 122.8 |
| N7-C9-C3 | 102.1 |